**Enthalpies of homolysis, calculated (gas phase, 298.15 K, ±0.5 kcal/mol)**

**CC(=O)CSCOC(C)=O**

bond	radicals formed	enthalpy of homolysis (kcal/mol)
C-C	[CH3] + CC(=O)OCSC[C]=O	85.2
C-C	C[C]=O + [CH2]SCOC(C)=O	77.8
C-S	[CH2]C(C)=O + CC(=O)OC[S]	68.8
C-S	CC(=O)C[S] + [CH2]OC(C)=O	74.9
C-O	[CH2]SCC(C)=O + CC([O])=O	82.0
C-O	CC(=O)CSC[O] + C[C]=O	98.4
C-C	CC(=O)CSCO[C]=O + [CH3]	95.2
C-H	[CH2]C(=O)CSCOC(C)=O + [H]	97.2
C-H	CC(=O)[CH]SCOC(C)=O + [H]	87.8
C-H	CC(=O)CS[CH]OC(C)=O + [H]	95.7
C-H	[CH2]C(=O)OCSCC(C)=O + [H]	98.9

**CC(=O)CSCS**

bond	radicals formed	enthalpy of homolysis (kcal/mol)
C-C	[CH3] + O=[C]CSCS	86.0
C-C	C[C]=O + [CH2]SCS	77.7
C-S	[CH2]C(C)=O + [S]CS	69.5
C-S	CC(=O)C[S] + [CH2]S	69.6
C-S	[CH2]SCC(C)=O + [SH]	68.4
C-H	[CH2]C(=O)CSCS + [H]	96.1
C-H	CC(=O)[CH]SCS + [H]	86.2
C-H	CC(=O)CS[CH]S + [H]	92.4
S-H	CC(=O)CSC[S] + [H]	87.8

**CC(=O)CSCS(C)(=O)=O**

bond	radicals formed	enthalpy of homolysis (kcal/mol)
C-C	[CH3] + CS(=O)(=O)CSC[C]=O	85.5
C-C	C[C]=O + [CH2]SCS(C)(=O)=O	78.8
C-S	[CH2]C(C)=O + CS(=O)(=O)C[S]	71.6
C-S	CC(=O)C[S] + [CH2]S(C)(=O)=O	79.0
C-S	[CH2]SCC(C)=O + C[S](=O)=O	65.9
C-S	CC(=O)CSC[S](=O)=O + [CH3]	73.2
C-H	[CH2]C(=O)CSCS(C)(=O)=O + [H]	98.8
C-H	CC(=O)[CH]SCS(C)(=O)=O + [H]	87.5
C-H	CC(=O)CS[CH]S(C)(=O)=O + [H]	95.0
C-H	[CH2]S(=O)(=O)CSCC(C)=O + [H]	105.0

**CC(=O)CSCc1ccccc1**

bond	radicals formed	enthalpy of homolysis (kcal/mol)
C-C	[CH3] + O=[C]CSCc1ccccc1	85.3
C-C	C[C]=O + [CH2]SCc1ccccc1	78.0
C-S	[CH2]C(C)=O + [S]Cc1ccccc1	71.0
C-S	CC(=O)C[S] + [CH2]c1ccccc1	65.1
C-C	[CH2]SCC(C)=O + [c]1ccccc1	97.8
C-H	[CH2]C(=O)CSCc1ccccc1 + [H]	96.1
C-H	CC(=O)[CH]SCc1ccccc1 + [H]	86.1
C-H	CC(=O)CS[CH]c1ccccc1 + [H]	85.6
C-H	CC(=O)CSCc1[c]cccc1 + [H]	112.9
C-H	CC(=O)CSCc1c[c]ccc1 + [H]	112.6
C-H	CC(=O)CSCc1cc[c]cc1 + [H]	112.8

**CC(=O)NCSCC(C)(C)C**

bond	radicals formed	enthalpy of homolysis (kcal/mol)
C-C	[CH3] + CC(C)(C)CSCN[C]=O	88.7
C-N	C[C]=O + CC(C)(C)CSC[NH]	97.0
C-N	CC([NH])=O + [CH2]SCC(C)(C)C	89.7
C-S	[CH2]NC(C)=O + CC(C)(C)C[S]	68.1
C-S	CC(=O)NC[S] + [CH2]C(C)(C)C	76.6
C-C	[CH2]SCNC(C)=O + C[C](C)C	80.8
C-C	C[C](C)CSCNC(C)=O + [CH3]	85.8
C-H	[CH2]C(=O)NCSCC(C)(C)C + [H]	98.4
N-H	CC(=O)[N]CSCC(C)(C)C + [H]	107.6
C-H	CC(=O)N[CH]SCC(C)(C)C + [H]	91.7
C-H	CC(=O)NCS[CH]C(C)(C)C + [H]	94.5
C-H	[CH2]C(C)(C)CSCNC(C)=O + [H]	102.3

**CC(=O)NCSCC(N)=O**

bond	radicals formed	enthalpy of homolysis (kcal/mol)
C-C	[CH3] + NC(=O)CSCN[C]=O	89.1
C-N	C[C]=O + [NH]CSCC(N)=O	97.2
C-N	CC([NH])=O + [CH2]SCC(N)=O	90.7
C-S	[CH2]NC(C)=O + NC(=O)C[S]	69.8
C-S	CC(=O)NC[S] + [CH2]C(N)=O	73.6
C-C	[CH2]SCNC(C)=O + N[C]=O	82.0
C-N	CC(=O)NCSC[C]=O + [NH2]	100.6
C-H	[CH2]C(=O)NCSCC(N)=O + [H]	97.0
N-H	CC(=O)[N]CSCC(N)=O + [H]	108.5
C-H	CC(=O)N[CH]SCC(N)=O + [H]	91.8
C-H	CC(=O)NCS[CH]C(N)=O + [H]	86.2
N-H	CC(=O)NCSCC([NH])=O + [H]	114.2